Bond dissociation enthalpy by substituent (calculated, isolated molecules, 298.15 K, ±0.5 kcal/mol)

substituent: molecule | product | bond dissociation enthalpy (kcal/mol)
- benzyl: CCCCCCCCc1ccccc1 | CCCC[CH]CCCc1ccccc1 + [H] | 98.1
- vinyl: C=CCCCCCCC | C=CCC[CH]CCCC + [H] | 98.3
- methylthio: CCCCCCCSC | CCCC[CH]CCSC + [H] | 98.5
- hydroxymethyl: CCCCCCCCO | CCCC[CH]CCCO + [H] | 98.5
- tert-butyl: CCCCCCCC(C)(C)C | CCCC[CH]CCC(C)(C)C + [H] | 98.7
- aminomethyl: CCCCCCCCN | CCCC[CH]CCCN + [H] | 98.7
- dimethylamino: CCCCCCCN(C)C | CCCC[CH]CCN(C)C + [H] | 98.9
- amino: CCCCCCCN | CCCC[CH]CCN + [H] | 98.9
- formyl: CCCCCCCC=O | CCCC[CH]CCC=O + [H] | 98.9
- acetyl: CCCCCCCC(C)=O | CCCC[CH]CCC(C)=O + [H] | 98.9
- H: CCCCCCC | CC[CH]CCCC + [H] | 98.9
- isopropyl: CCCCCCCC(C)C | CCCC[CH]CCC(C)C + [H] | 98.9
- trifluoromethyl: CCCCCCCC(F)(F)F | CCCC[CH]CCC(F)(F)F + [H] | 99.0
- phenyl: CCCCCCCc1ccccc1 | CCCC[CH]CCc1ccccc1 + [H] | 99.0
- fluoro: CCCCCCCF | CCCC[CH]CCF + [H] | 99.0
- cyclopropyl: CCCCCCCC1CC1 | CCCC[CH]CCC1CC1 + [H] | 99.0
- mercapto: CCCCCCCS | CCCC[CH]CCS + [H] | 99.3
- methoxycarbonyl: CCCCCCCC(=O)OC | CCCC[CH]CCC(=O)OC + [H] | 99.3
- cyano: CCCCCCCC#N | CCCC[CH]CCC#N + [H] | 99.3
- chloro: CCCCCCCCl | CCCC[CH]CCCl + [H] | 99.4